## Reaction enthalpies from bond strengths, calculated (gas phase, 298.15 K, bond dissociation enthalpies in kJ/mol, from a machine-learned potential, ±3 kJ/mol)

C=CCC=Cc1cccc(N(C)C)c1 + chlorine, ClCl -> CN(C)c1cccc(Cl)c1 + C=CCC=CCl
Broken: C-C in C=CCC=Cc1cccc(N(C)C)c1 486.8, Cl-Cl in chlorine, ClCl 242.0
Formed: C-Cl in CN(C)c1cccc(Cl)c1 406.2, C-Cl in C=CCC=CCl 399.8
ΔH = 728.8 - 806.0 = -77.2 kJ/mol

C=Cc1cccc(C=CCC(F)(F)F)c1 + hydrogen peroxide, OO -> C=Cc1cccc(C=CCO)c1 + OC(F)(F)F
Broken: C-C in C=Cc1cccc(C=CCC(F)(F)F)c1 342.1, O-O in hydrogen peroxide, OO 209.5
Formed: C-O in C=Cc1cccc(C=CCO)c1 313.1, C-O in OC(F)(F)F 479.6
ΔH = 551.6 - 792.7 = -241.1 kJ/mol